# Conformers (calculated, isolated molecules, atoms numbered as in the SMILES, hydrogens last, ±0.4 kJ/mol)

## CC(C)N(N)[C@@H]1CCCN(C[C@]2(C(N)=O)CC[C@H](B(O)O)O2)C1

| conformer | shape | relative energy (kJ/mol) |
| --- | --- | --- |
| 1 | C1-C2-N4-N5 177°; C2-N4-N5-H31 -35°; C2-N4-C6-C7 -165°; C9-N10-C11-C12 -167°; N10-C11-C12-C13 -95°; hydrogen bond O20-H···N10 1.78 Å | 0.0 |
| 2 | C1-C2-N4-N5 165°; C2-N4-N5-H31 177°; C2-N4-C6-C7 -90°; C9-N10-C11-C12 153°; N10-C11-C12-C13 -51°; N4 on C6 equatorial; C11 on N10 equatorial; hydrogen bond O20-H···O22 2.14 Å | 1.9 |
| 3 | C1-C2-N4-N5 -63°; C2-N4-N5-H31 -37°; C2-N4-C6-C7 -49°; C9-N10-C11-C12 70°; N10-C11-C12-C13 -70° | 14.2 |
| 4 | C1-C2-N4-N5 62°; C2-N4-N5-H31 -150°; C2-N4-C6-C7 85°; C9-N10-C11-C12 142°; N10-C11-C12-C13 61°; N4 on C6 equatorial; C11 on N10 equatorial | 20.9 |
| 5 | C1-C2-N4-N5 -173°; C2-N4-N5-H31 -81°; C2-N4-C6-C7 -65°; C9-N10-C11-C12 -111°; N10-C11-C12-C13 -60°; hydrogen bond O21-H···O22 2.14 Å | 30.9 |

## CC(C)N(N)c1cc(N)sc1F

| conformer | shape | relative energy (kJ/mol) |
| --- | --- | --- |
| 1 | C1-C2-N4-N5 62°; C2-N4-N5-H20 -101°; C2-N4-C6-C7 -19°; C7-C8-N9-H23 -131° | 0.0 |
| 2 | C1-C2-N4-N5 64°; C2-N4-N5-H20 73°; C2-N4-C6-C7 169°; C7-C8-N9-H23 -126° | 1.1 |
| 3 | C1-C2-N4-N5 65°; C2-N4-N5-H20 -140°; C2-N4-C6-C7 -177°; C7-C8-N9-H23 -10° | 1.8 |
| 4 | C1-C2-N4-N5 -168°; C2-N4-N5-H20 152°; C2-N4-C6-C7 -94°; C7-C8-N9-H23 0° | 2.6 |
| 5 | C1-C2-N4-N5 -64°; C2-N4-N5-H20 86°; C2-N4-C6-C7 81°; C7-C8-N9-H23 1° | 7.8 |

## CC(C)N(N)c1nnc(O)o1

| conformer | shape | relative energy (kJ/mol) |
| --- | --- | --- |
| 1 | C1-C2-N4-N5 -63°; C2-N4-N5-H19 140°; C2-N4-C6-N7 144°; N8-C9-O10-H21 0° | 0.0 |
| 2 | C1-C2-N4-N5 61°; C2-N4-N5-H19 142°; C2-N4-C6-N7 -13°; N8-C9-O10-H21 0° | 6.2 |
| 3 | C1-C2-N4-N5 80°; C2-N4-N5-H19 142°; C2-N4-C6-N7 140°; N8-C9-O10-H21 0° | 8.2 |
| 4 | C1-C2-N4-N5 158°; C2-N4-N5-H19 100°; C2-N4-C6-N7 7°; N8-C9-O10-H21 -1° | 13.1 |

## CC(C)N(O)[C@@H]1N[C@@H](S(N)(=O)=O)N[C@@H]1C#N

| conformer | shape | relative energy (kJ/mol) |
| --- | --- | --- |
| 1 | C1-C2-N4-O5 -55°; C2-N4-O5-H24 -127°; C2-N4-C6-N7 -79°; N7-C8-S9-N10 -62°; C8-S9-N10-H28 -73°; hydrogen bond N7-H···O5 2.15 Å | 0.0 |
| 2 | C1-C2-N4-O5 -173°; C2-N4-O5-H24 -118°; C2-N4-C6-N7 -56°; N7-C8-S9-N10 -53°; C8-S9-N10-H28 -107° | 7.3 |
| 3 | C1-C2-N4-O5 68°; C2-N4-O5-H24 -128°; C2-N4-C6-N7 -65°; N7-C8-S9-N10 45°; C8-S9-N10-H28 136° | 7.8 |
| 4 | C1-C2-N4-O5 -176°; C2-N4-O5-H24 73°; C2-N4-C6-N7 -66°; N7-C8-S9-N10 179°; C8-S9-N10-H28 -124°; hydrogen bond O5-H···N7 2.18 Å | 15.8 |
| 5 | C1-C2-N4-O5 168°; C2-N4-O5-H24 155°; C2-N4-C6-N7 -175°; N7-C8-S9-N10 179°; C8-S9-N10-H28 -125° | 21.6 |

## CC(C)N(O)c1ccn(C[C@@H]2CCCCCNC2)c1

| conformer | shape | relative energy (kJ/mol) |
| --- | --- | --- |
| 1 | C1-C2-N4-O5 56°; C2-N4-O5-H27 122°; C2-N4-C6-C7 -58°; C8-N9-C10-C11 66°; N9-C10-C11-C12 -177° | 0.0 |
| 2 | C1-C2-N4-O5 69°; C2-N4-O5-H27 -119°; C2-N4-C6-C7 55°; C8-N9-C10-C11 -107°; N9-C10-C11-C12 -178° | 0.5 |
| 3 | C1-C2-N4-O5 69°; C2-N4-O5-H27 -117°; C2-N4-C6-C7 -140°; C8-N9-C10-C11 -109°; N9-C10-C11-C12 179° | 0.8 |
| 4 | C1-C2-N4-O5 56°; C2-N4-O5-H27 118°; C2-N4-C6-C7 143°; C8-N9-C10-C11 104°; N9-C10-C11-C12 -51° | 4.9 |
| 5 | C1-C2-N4-O5 -172°; C2-N4-O5-H27 -131°; C2-N4-C6-C7 97°; C8-N9-C10-C11 65°; N9-C10-C11-C12 -178° | 7.5 |

## CC(C)N(O)c1cnnnc1S(=O)(=O)N[P@@](CS)CP(C)C

| conformer | shape | relative energy (kJ/mol) |
| --- | --- | --- |
| 1 | C1-C2-N4-O5 65°; C2-N4-O5-H30 126°; C2-N4-C6-C7 -15°; N10-C11-S12-O13 89°; C11-S12-N15-P16 -67°; hydrogen bond O5-H···O14 1.91 Å | 0.0 |
| 2 | C1-C2-N4-O5 -60°; C2-N4-O5-H30 125°; C2-N4-C6-C7 -15°; N10-C11-S12-O13 92°; C11-S12-N15-P16 73°; hydrogen bond O5-H···O14 1.96 Å | 1.3 |
| 3 | C1-C2-N4-O5 -21°; C2-N4-O5-H30 122°; C2-N4-C6-C7 -7°; N10-C11-S12-O13 79°; C11-S12-N15-P16 -78°; hydrogen bond O5-H···O14 1.91 Å | 10.2 |
| 4 | C1-C2-N4-O5 -62°; C2-N4-O5-H30 128°; C2-N4-C6-C7 -13°; N10-C11-S12-O13 -30°; C11-S12-N15-P16 -75°; hydrogen bond O5-H···O14 1.81 Å | 11.0 |
| 5 | C1-C2-N4-O5 172°; C2-N4-O5-H30 133°; C2-N4-C6-C7 61°; N10-C11-S12-O13 113°; C11-S12-N15-P16 -77° | 14.5 |